Bond lengths and angles of CSC(=O)COc1ccccc1 (computed, gas phase, atoms numbered as in the SMILES, hydrogens last):

bond: length (Å)
C1-S2: 1.798
S2-C3: 1.762
C3=O4: 1.208
C3-C5: 1.522
C5-O6: 1.405
O6-C7: 1.371
C7:C8: 1.390
C8:C9: 1.395
C9:C10: 1.386
C10:C11: 1.394
C11:C12: 1.385
C12:C7: 1.393
C1-H13: 1.085
C1-H14: 1.086
C1-H15: 1.086
C5-H16: 1.090
C5-H17: 1.089
C8-H18: 1.080
C9-H19: 1.081
C10-H20: 1.080
C11-H21: 1.081
C12-H22: 1.080

angle: value (degrees)
C1-S2-C3: 97.5
S2-C3-O4: 124.1
S2-C3-C5: 114.2
O4-C3-C5: 121.7
C3-C5-O6: 113.7
C5-O6-C7: 117.1
O6-C7-C8: 124.3
O6-C7-C12: 115.2
C8-C7-C12: 120.4
C7-C8-C9: 119.1
C8-C9-C10: 121.0
C9-C10-C11: 119.3
C10-C11-C12: 120.5
C11-C12-C7: 119.8